Computed conformers of F/N=C/C=C/c1cccs1 (gas phase, atoms numbered as in the SMILES, hydrogens last, ±0.4 kJ/mol)

conformer,shape,ΔE (kJ/mol)
1,N2-C3-C4-C5 180°; C4-C5-C6-C7 179°,0.0
2,N2-C3-C4-C5 180°; C4-C5-C6-C7 1°,4.1
3,N2-C3-C4-C5 1°; C4-C5-C6-C7 180°,12.3
4,N2-C3-C4-C5 1°; C4-C5-C6-C7 -1°,17.6